Electron affinities of radicals, calculated (gas phase, 298.15 K, from a machine-learned potential, ±1.9 kJ/mol)

| radical | anion | electron affinity (kJ/mol) |
| --- | --- | --- |
| Oc1cc([S])ccn1 | Oc1cc([S-])ccn1 | 279 |
| [O]c1cc(S)ccn1 | [O-]c1cc(S)ccn1 | 284 |